# Electron affinities of radicals, calculated (isolated molecules, 298.15 K, ±0.6 kcal/mol)

radical	anion	electron affinity (kcal/mol)
[NH]C(CCc1ccccc1)CC1CC1	[NH-]C(CCc1ccccc1)CC1CC1	27.1
CCCNC(=O)O[CH]C#N	CCCNC(=O)O[CH-]C#N	35.0
C=CCC(C[O])Cc1ccc(C)cc1	C=CCC(C[O-])Cc1ccc(C)cc1	51.0
[CH2]C(=O)Oc1cccc(S(=O)(=O)NCCC)c1	[CH2-]C(=O)Oc1cccc(S(=O)(=O)NCCC)c1	60.5
CCC[N]S(=O)(=O)c1cccc(OC(C)=O)c1	CCC[N-]S(=O)(=O)c1cccc(OC(C)=O)c1	73.6
CCC[N]C(=O)OCC#N	CCC[N-]C(=O)OCC#N	73.9
FC(F)(F)c1cc([S])ccn1	FC(F)(F)c1cc([S-])ccn1	75.2